Electron affinities of radicals, computed (isolated molecules, 298.15 K, machine-learned potential, ±0.018 eV)

radical	anion	electron affinity (eV)
CC(CBr)CC[NH]	CC(CBr)CC[NH-]	1.034
[O]C(O)CCl	[O-]C(O)CCl	2.891